A distorted molecule, computed forces (kJ/mol/Å, ±0.9) and positions (Å). Atoms in the order of the SMILES, hydrogens last

CO/C(CCC#N)=N/Cc1ccc(C#N)cc1:

Energy above the relaxed shape: 52.2 kJ/mol

atom Fx Fy Fz x y z
C1 58.4 -85.4 -246.7 -3.179 -2.147 -0.281
O2 -263.9 -7.1 44.6 -2.570 -1.190 -1.202
C3 127.7 -12.5 -30.6 -1.290 -1.007 -1.125
C4 196.5 -100.5 -16.7 -0.852 0.067 -2.106
C5 -176.9 81.3 106.3 -1.790 1.213 -2.197
C6 -8.2 33.3 72.2 -1.996 1.836 -0.841
N7 14.4 -72.6 -161.9 -2.105 2.302 0.230
N8 6.0 22.6 -5.0 -0.591 -1.745 -0.367
C9 185.7 29.4 46.7 0.821 -1.585 -0.399
C10 -74.8 -184.2 -118.2 1.404 -0.505 0.552
C11 25.5 230.5 136.4 0.547 0.297 1.212
C12 12.4 -52.2 8.4 1.059 1.344 2.026
C13 -86.0 -60.3 -31.9 2.443 1.470 2.174
C14 131.5 223.7 155.9 2.986 2.467 3.021
N15 -103.9 -181.0 -133.2 3.469 3.317 3.688
C16 138.6 164.8 131.2 3.285 0.564 1.503
C17 -25.9 -196.0 -173.6 2.780 -0.386 0.719
H18 4.3 -12.5 -5.8 -4.244 -2.056 -0.459
H19 47.9 46.0 152.3 -2.932 -1.932 0.707
H20 -61.6 70.2 39.7 -2.761 -3.147 -0.560
H21 -8.3 27.7 57.2 -0.748 -0.409 -3.107
H22 -96.8 -22.0 -27.4 0.176 0.413 -1.812
H23 72.2 20.7 30.1 -2.791 0.900 -2.575
H24 23.4 24.0 -39.1 -1.422 1.996 -2.832
H25 -41.8 -6.3 -6.1 1.269 -1.359 -1.381
H26 -4.0 3.9 8.8 1.272 -2.542 -0.122
H27 -68.4 -22.8 -5.7 -0.504 0.239 1.093
H28 3.4 -9.8 -28.6 0.404 2.000 2.593
H29 -8.4 -0.7 -0.9 4.357 0.664 1.636
H30 -19.3 47.3 41.6 3.419 -1.094 0.165